## Calculated electron affinities of radicals (isolated molecules, 298.15 K, ±0.5 kcal/mol)

{"radical": "[C]#CCNS(C)(=O)=O", "anion": "[C-]#CCNS(C)(=O)=O", "electron_affinity_kcal_per_mol": 84.9}
{"radical": "C#CC[N]S(C)(=O)=O", "anion": "C#CC[N-]S(C)(=O)=O", "electron_affinity_kcal_per_mol": 72.4}
{"radical": "C#CCNS([CH2])(=O)=O", "anion": "C#CCNS([CH2-])(=O)=O", "electron_affinity_kcal_per_mol": 53.5}
{"radical": "[C]#CCS(=O)(=O)NC", "anion": "[C-]#CCS(=O)(=O)NC", "electron_affinity_kcal_per_mol": 87.2}
{"radical": "C#C[CH]S(=O)(=O)NC", "anion": "C#C[CH-]S(=O)(=O)NC", "electron_affinity_kcal_per_mol": 55.1}
{"radical": "C#CCS(=O)(=O)[N]C", "anion": "C#CCS(=O)(=O)[N-]C", "electron_affinity_kcal_per_mol": 70.6}
{"radical": "[C]#CCS(=O)(=O)NCC", "anion": "[C-]#CCS(=O)(=O)NCC", "electron_affinity_kcal_per_mol": 87.6}
{"radical": "C#C[CH]S(=O)(=O)NCC", "anion": "C#C[CH-]S(=O)(=O)NCC", "electron_affinity_kcal_per_mol": 54.9}
{"radical": "C#CCS(=O)(=O)[N]CC", "anion": "C#CCS(=O)(=O)[N-]CC", "electron_affinity_kcal_per_mol": 71.4}